Bond strengths, computed (gas phase, 298.15 K, ±2 kJ/mol)

CCC1CCCC1[N+](=O)[O-]

| bond | radicals formed | bond dissociation enthalpy (kJ/mol) |
| --- | --- | --- |
| C-N | CCC1[CH]CCC1 + O=[N+][O-] | 257 |
| C-C | ethyl radical ([CH2]C) + O=[N+]([O-])C1[CH]CCC1 | 361 |
| C-C | methyl radical ([CH3]) + [CH2]C1CCCC1[N+](=O)[O-] | 378 |
| C-H | CCC1CCC[C]1[N+](=O)[O-] + hydrogen atom ([H]) | 388 |
| C-H | CC[C]1CCCC1[N+](=O)[O-] + hydrogen atom ([H]) | 396 |
| C-H | CCC1CC[CH]C1[N+](=O)[O-] + hydrogen atom ([H]) | 408 |
| C-H | CCC1C[CH]CC1[N+](=O)[O-] + hydrogen atom ([H]) | 408 |
| C-H | CCC1[CH]CCC1[N+](=O)[O-] + hydrogen atom ([H]) | 409 |
| C-H | C[CH]C1CCCC1[N+](=O)[O-] + hydrogen atom ([H]) | 413 |
| C-H | [CH2]CC1CCCC1[N+](=O)[O-] + hydrogen atom ([H]) | 426 |

CN(C)C1CCCC1C#N

| bond | radicals formed | bond dissociation enthalpy (kJ/mol) |
| --- | --- | --- |
| C-N | methyl radical ([CH3]) + C[N]C1CCCC1C#N | 326 |
| C-N | C[N]C + N#CC1[CH]CCC1 | 327 |
| C-H | CN(C)C1CCC[C]1C#N + hydrogen atom ([H]) | 377 |
| C-H | CN(C)[C]1CCCC1C#N + hydrogen atom ([H]) | 378 |
| C-H | [CH2]N(C)C1CCCC1C#N + hydrogen atom ([H]) | 391 |
| C-H | CN(C)C1C[CH]CC1C#N + hydrogen atom ([H]) | 409 |
| C-H | CN(C)C1CC[CH]C1C#N + hydrogen atom ([H]) | 410 |
| C-H | CN(C)C1[CH]CCC1C#N + hydrogen atom ([H]) | 411 |
| C-C | CN(C)C1[CH]CCC1 + [C]#N | 499 |

CN(C)C1CCCC1C=O

| bond | radicals formed | bond dissociation enthalpy (kJ/mol) |
| --- | --- | --- |
| C-N | C[N]C + O=CC1[CH]CCC1 | 321 |
| C-N | methyl radical ([CH3]) + C[N]C1CCCC1C=O | 326 |
| C-C | CN(C)C1[CH]CCC1 + formyl radical ([CH]=O) | 342 |
| C-H | CN(C)C1CCC[C]1C=O + hydrogen atom ([H]) | 364 |
| C-H | CN(C)C1CCCC1[C]=O + hydrogen atom ([H]) | 373 |
| C-H | CN(C)[C]1CCCC1C=O + hydrogen atom ([H]) | 373 |
| C-H | [CH2]N(C)C1CCCC1C=O + hydrogen atom ([H]) | 385 |
| C-H | CN(C)C1C[CH]CC1C=O + hydrogen atom ([H]) | 405 |
| C-H | CN(C)C1CC[CH]C1C=O + hydrogen atom ([H]) | 407 |
| C-H | CN(C)C1[CH]CCC1C=O + hydrogen atom ([H]) | 411 |

CN(C)C1CCCC1N

| bond | radicals formed | bond dissociation enthalpy (kJ/mol) |
| --- | --- | --- |
| C-N | methyl radical ([CH3]) + C[N]C1CCCC1N | 327 |
| C-N | C[N]C + NC1[CH]CCC1 | 327 |
| C-N | CN(C)C1[CH]CCC1 + amino radical ([NH2]) | 359 |
| C-H | CN(C)C1CCC[C]1N + hydrogen atom ([H]) | 375 |
| C-H | CN(C)[C]1CCCC1N + hydrogen atom ([H]) | 382 |
| C-H | [CH2]N(C)C1CCCC1N + hydrogen atom ([H]) | 389 |
| C-H | CN(C)C1C[CH]CC1N + hydrogen atom ([H]) | 405 |
| C-H | CN(C)C1[CH]CCC1N + hydrogen atom ([H]) | 411 |
| C-H | CN(C)C1CC[CH]C1N + hydrogen atom ([H]) | 413 |
| N-H | CN(C)C1CCCC1[NH] + hydrogen atom ([H]) | 421 |

CN(C)C1CCCC1S

| bond | radicals formed | bond dissociation enthalpy (kJ/mol) |
| --- | --- | --- |
| C-S | CN(C)C1[CH]CCC1 + sulfanyl radical ([SH]) | 310 |
| C-N | C[N]C + SC1[CH]CCC1 | 324 |
| C-N | methyl radical ([CH3]) + C[N]C1CCCC1S | 328 |
| S-H | CN(C)C1CCCC1[S] + hydrogen atom ([H]) | 368 |
| C-H | CN(C)[C]1CCCC1S + hydrogen atom ([H]) | 370 |
| C-H | CN(C)C1CCC[C]1S + hydrogen atom ([H]) | 378 |
| C-H | [CH2]N(C)C1CCCC1S + hydrogen atom ([H]) | 390 |
| C-H | CN(C)C1CC[CH]C1S + hydrogen atom ([H]) | 405 |
| C-H | CN(C)C1C[CH]CC1S + hydrogen atom ([H]) | 405 |
| C-H | CN(C)C1[CH]CCC1S + hydrogen atom ([H]) | 411 |

CN(C)C1CCCC1[N+](=O)[O-]

| bond | radicals formed | bond dissociation enthalpy (kJ/mol) |
| --- | --- | --- |
| C-N | CN(C)C1[CH]CCC1 + O=[N+][O-] | 260 |
| C-N | C[N]C + O=[N+]([O-])C1[CH]CCC1 | 324 |
| C-N | methyl radical ([CH3]) + C[N]C1CCCC1[N+](=O)[O-] | 330 |
| C-H | CN(C)[C]1CCCC1[N+](=O)[O-] + hydrogen atom ([H]) | 369 |
| C-H | [CH2]N(C)C1CCCC1[N+](=O)[O-] + hydrogen atom ([H]) | 388 |
| C-H | CN(C)C1CCC[C]1[N+](=O)[O-] + hydrogen atom ([H]) | 398 |
| C-H | CN(C)C1CC[CH]C1[N+](=O)[O-] + hydrogen atom ([H]) | 410 |
| C-H | CN(C)C1C[CH]CC1[N+](=O)[O-] + hydrogen atom ([H]) | 411 |
| C-H | CN(C)C1[CH]CCC1[N+](=O)[O-] + hydrogen atom ([H]) | 418 |

COC(=O)C1CCCC1C

| bond | radicals formed | bond dissociation enthalpy (kJ/mol) |
| --- | --- | --- |
| C-C | COC(=O)C1[CH]CCC1 + methyl radical ([CH3]) | 364 |
| C-O | methyl radical ([CH3]) + CC1CCCC1C([O])=O | 364 |
| C-H | COC(=O)[C]1CCCC1C + hydrogen atom ([H]) | 374 |
| C-C | CO[C]=O + CC1[CH]CCC1 | 381 |
| C-H | COC(=O)C1CCC[C]1C + hydrogen atom ([H]) | 397 |
| C-H | COC(=O)C1[CH]CCC1C + hydrogen atom ([H]) | 405 |
| C-H | COC(=O)C1CC[CH]C1C + hydrogen atom ([H]) | 406 |
| C-H | COC(=O)C1C[CH]CC1C + hydrogen atom ([H]) | 407 |
| C-H | [CH2]OC(=O)C1CCCC1C + hydrogen atom ([H]) | 415 |
| C-O | methoxy radical (C[O]) + CC1CCCC1[C]=O | 418 |
| C-H | [CH2]C1CCCC1C(=O)OC + hydrogen atom ([H]) | 425 |

COC(=O)C1CCCC1C#N

| bond | radicals formed | bond dissociation enthalpy (kJ/mol) |
| --- | --- | --- |
| C-O | methyl radical ([CH3]) + N#CC1CCCC1C([O])=O | 371 |
| C-H | COC(=O)C1CCC[C]1C#N + hydrogen atom ([H]) | 373 |
| C-C | CO[C]=O + N#CC1[CH]CCC1 | 381 |
| C-H | COC(=O)[C]1CCCC1C#N + hydrogen atom ([H]) | 382 |
| C-H | COC(=O)C1[CH]CCC1C#N + hydrogen atom ([H]) | 406 |
| C-H | COC(=O)C1CC[CH]C1C#N + hydrogen atom ([H]) | 410 |
| C-H | COC(=O)C1C[CH]CC1C#N + hydrogen atom ([H]) | 411 |
| C-H | [CH2]OC(=O)C1CCCC1C#N + hydrogen atom ([H]) | 417 |
| C-O | methoxy radical (C[O]) + N#CC1CCCC1[C]=O | 422 |
| C-C | COC(=O)C1[CH]CCC1 + [C]#N | 492 |